Conformers, calculated (gas phase, atoms numbered as in the SMILES, hydrogens last, ±0.4 kJ/mol)

**C=C(C)C/C(=N\C)c1cccs1**

| conformer | shape | ΔE (kJ/mol) |
| --- | --- | --- |
| 1 | C1-C2-C4-C5 3°; C2-C4-C5-N6 -89°; C4-C5-C8-C9 -3° | 0.00 |
| 2 | C1-C2-C4-C5 130°; C2-C4-C5-N6 107°; C4-C5-C8-C9 -2° | 2.82 |
| 3 | C1-C2-C4-C5 5°; C2-C4-C5-N6 -88°; C4-C5-C8-C9 -178° | 6.21 |

**c1cc2c(o1)C[C@H](C[C@H]1CC[C@]34CCCO[C@H]3CC[C@H]4S1)N2**

| conformer | shape | ΔE (kJ/mol) |
| --- | --- | --- |
| 1 | C6-C7-C8-C9 -172°; C7-C8-C9-C10 -179°; C8 on C9 equatorial; C13 on C12 axial; C17 on C12 equatorial; C19 on C20 equatorial; C11 on C12 axial; C20 on C12 equatorial; C18 on C17 axial | 0.00 |
| 2 | C6-C7-C8-C9 60°; C7-C8-C9-C10 64°; C8 on C9 equatorial; C13 on C12 axial; C17 on C12 equatorial; C19 on C20 equatorial; C11 on C12 axial; C20 on C12 equatorial; C18 on C17 axial | 8.86 |
| 3 | C6-C7-C8-C9 177°; C7-C8-C9-C10 174°; C8 on C9 equatorial; C13 on C12 axial; C17 on C12 equatorial; C19 on C20 equatorial; C11 on C12 axial; C20 on C12 equatorial; C18 on C17 axial | 9.21 |
| 4 | C6-C7-C8-C9 -178°; C7-C8-C9-C10 -44°; C8 on C9 equatorial; C13 on C12 axial; C17 on C12 equatorial; C19 on C20 equatorial; C11 on C12 axial; C20 on C12 equatorial; C18 on C17 axial | 9.49 |
| 5 | C6-C7-C8-C9 -59°; C7-C8-C9-C10 148°; C8 on C9 equatorial; C13 on C12 axial; C17 on C12 equatorial; C19 on C20 equatorial; C11 on C12 axial; C20 on C12 equatorial; C18 on C17 axial | 11.13 |

**c1cc2c(o1)C[C@H](C[C@H]1CC[C@]34CCCO[C@H]3CC[C@@H]4S1)N2**

| conformer | shape | ΔE (kJ/mol) |
| --- | --- | --- |
| 1 | C6-C7-C8-C9 -60°; C7-C8-C9-C10 149°; C8 on C9 equatorial; C13 on C12 axial; C17 on C12 equatorial; C19 on C20 axial; C11 on C12 equatorial; C20 on C12 axial; C18 on C17 equatorial | 0.00 |
| 2 | C6-C7-C8-C9 61°; C7-C8-C9-C10 67°; C8 on C9 equatorial; C13 on C12 axial; C17 on C12 equatorial; C19 on C20 axial; C11 on C12 equatorial; C20 on C12 axial; C18 on C17 equatorial | 0.13 |
| 3 | C6-C7-C8-C9 82°; C7-C8-C9-C10 172°; C8 on C9 equatorial; C13 on C12 axial; C17 on C12 equatorial; C19 on C20 axial; C11 on C12 equatorial; C20 on C12 axial; C18 on C17 equatorial | 1.72 |
| 4 | C6-C7-C8-C9 -84°; C7-C8-C9-C10 57°; C8 on C9 equatorial; C13 on C12 axial; C17 on C12 equatorial; C19 on C20 axial; C11 on C12 equatorial; C20 on C12 axial; C18 on C17 equatorial | 5.10 |
| 5 | C6-C7-C8-C9 159°; C7-C8-C9-C10 60°; C8 on C9 equatorial; C13 on C12 axial; C17 on C12 equatorial; C19 on C20 axial; C11 on C12 equatorial; C20 on C12 axial; C18 on C17 equatorial | 7.53 |

**CC(C)(C)C(=O)/C=C\[C@H](O)C(N)=O**

| conformer | shape | ΔE (kJ/mol) |
| --- | --- | --- |
| 1 | C1-C2-C5-O6 7°; C2-C5-C7-C8 153°; C7-C8-C9-O10 -143°; C8-C9-O10-H26 -114°; C8-C9-C11-N12 -70°; hydrogen bond O10-H···O13 1.94 Å; hydrogen bond N12-H···O6 1.94 Å | 0.00 |
| 2 | C1-C2-C5-O6 -6°; C2-C5-C7-C8 -162°; C7-C8-C9-O10 -66°; C8-C9-O10-H26 70°; C8-C9-C11-N12 141°; hydrogen bond O10-H···O6 1.86 Å | 9.47 |

**O=C(Cc1ccncc1)NCB(O)O**

| conformer | shape | ΔE (kJ/mol) |
| --- | --- | --- |
| 1 | O1-C2-C3-C4 -79°; C2-C3-C4-C5 61°; O1-C2-N10-C11 8°; C2-N10-C11-B12 -65°; N10-C11-B12-O13 -135°; hydrogen bond O14-H···O1 1.79 Å | 0.00 |
| 2 | O1-C2-C3-C4 70°; C2-C3-C4-C5 -67°; O1-C2-N10-C11 5°; C2-N10-C11-B12 -64°; N10-C11-B12-O13 -134°; hydrogen bond O14-H···O1 1.80 Å | 0.72 |
| 3 | O1-C2-C3-C4 -179°; C2-C3-C4-C5 -85°; O1-C2-N10-C11 -1°; C2-N10-C11-B12 -177°; N10-C11-B12-O13 0° | 21.04 |
| 4 | O1-C2-C3-C4 70°; C2-C3-C4-C5 115°; O1-C2-N10-C11 1°; C2-N10-C11-B12 -35°; N10-C11-B12-O13 -58° | 23.59 |

**N#Cc1ccc(C=C=COc2ccccc2)cc1**

| conformer | shape | ΔE (kJ/mol) |
| --- | --- | --- |
| 1 | C5-C6-C7-C8 3°; C8-C9-O10-C11 -5°; C9-O10-C11-C12 -80° | 0.00 |
| 2 | C5-C6-C7-C8 5°; C8-C9-O10-C11 3°; C9-O10-C11-C12 94° | 0.46 |
| 3 | C5-C6-C7-C8 2°; C8-C9-O10-C11 -147°; C9-O10-C11-C12 26° | 3.18 |